Vibrations of CC(C)(C)[C@@H]1C[C@H]1c1ccc(N)cc1, C13H19N, computed (gas phase, harmonic):

Frequencies (harmonic, cm-1): 27, 47, 60, 108, 163, 212, 232, 250, 253, 276, 283, 297, 344, 352, 382, 403, 415, 423, 470, 492, 533, 538, 647, 652, 709, 740, 742, 826, 834, 847, 856, 919, 930, 947, 951, 952, 959, 966, 969, 1022, 1033, 1054, 1057, 1071, 1095, 1116, 1141, 1146, 1201, 1215, 1238, 1252, 1260, 1303, 1307, 1324, 1356, 1365, 1398, 1402, 1424, 1442, 1469, 1487, 1490, 1492, 1507, 1510, 1517, 1526, 1564, 1632, 1658, 1677, 3022, 3024, 3034, 3098, 3100, 3102, 3104, 3107, 3113, 3124, 3137, 3163, 3164, 3170, 3179, 3182, 3226, 3563, 3664
Zero-point energy: 183.0 kcal/mol
Entropy at 298.15 K (vibrations below 60 cm^-1 counted as 60): 492.2 J/(mol K)
Rotational constants (GHz): 1.820, 0.298, 0.292